Computed tautomers (isolated molecules, 298.15 K, from a machine-learned potential, ±0.4 kcal/mol)

tautomer A: tautomer B, ΔH (A to B) (kcal/mol), ΔG (A to B) (kcal/mol)
CC(=O)NCSCN: CC(O)=NCSCN, 12.4, 12.7
CC(=O)NCSCN: C=C(O)NCSCN, 24.8, 25.3
CC(=O)NCSCO: C=C(O)NCSCO, 27.3, 27.6
CC(=O)NCSCO: CC(O)=NCSCO, 14.6, 14.8